Proton affinities (computed, isolated molecules, 298.15 K, from a machine-learned potential, ±2 kJ/mol):

C#Cc1cnc(O)nc1

ion formed: atom; proton affinity (kJ/mol)
- C#Cc1cnc(O)[nH+]c1: N; 889
- C#Cc1cnc([OH2+])nc1: O; 726

C#Cc1cncnc1

- C#Cc1cnc[nH+]c1: N; 881

C#Cc1ncc(N)cn1

- C#Cc1ncc(N)c[nH+]1: N; 920
- C#Cc1ncc([NH3+])cn1: N; 819

C=Cc1cnc(N)nc1

- C=Cc1cnc(N)[nH+]c1: N; 921
- C=Cc1cnc([NH3+])nc1: N; 860

C=Cc1cnc(O)nc1

- C=Cc1cnc(O)[nH+]c1: N; 907
- C=Cc1cnc([OH2+])nc1: O; 740

C=Cc1cncnc1

- C=Cc1cnc[nH+]c1: N; 899